## Computed bond lengths and angles (isolated molecules, atoms numbered as in the SMILES, hydrogens last)

### N[C@@](O)(CCO)COC(F)(F)F

bond,length (Å)
N1-C2,1.452
C2-O3,1.420
C2-C4,1.523
C4-C5,1.523
C5-O6,1.411
C2-C7,1.520
C7-O8,1.441
O8-C9,1.341
C9-F10,1.335
C9-F11,1.335
C9-F12,1.320
N1-H13,1.013
N1-H14,1.013
O3-H15,0.962
C4-H16,1.091
C4-H17,1.091
C5-H18,1.089
C5-H19,1.097
O6-H20,0.966
C7-H21,1.087
C7-H22,1.088

angle,value (degrees)
N1-C2-O3,113.1
N1-C2-C4,110.1
N1-C2-C7,108.2
O3-C2-C4,105.2
O3-C2-C7,109.2
C4-C2-C7,111.1
C2-C4-C5,115.5
C4-C5-O6,113.4
C2-C7-O8,105.8
C7-O8-C9,115.4
O8-C9-F10,112.4
O8-C9-F11,112.3
O8-C9-F12,108.2
F10-C9-F11,106.8

### N[C@@](O)(CCO)C[N+](=O)[O-]

bond,length (Å)
N1-C2,1.444
C2-O3,1.415
C2-C4,1.530
C4-C5,1.524
C5-O6,1.413
C2-C7,1.535
C7-N8,1.493
N8=O9,1.216
N8-O10,1.228
N1-H11,1.014
N1-H12,1.014
O3-H13,0.965
C4-H14,1.092
C4-H15,1.091
C5-H16,1.096
C5-H17,1.088
O6-H18,0.965
C7-H19,1.088
C7-H20,1.083

angle,value (degrees)
N1-C2-O3,108.5
N1-C2-C4,109.6
N1-C2-C7,105.5
O3-C2-C4,110.4
O3-C2-C7,110.2
C4-C2-C7,112.4
C2-C4-C5,115.6
C4-C5-O6,113.4
C2-C7-N8,111.8
C7-N8-O9,117.9
C7-N8-O10,117.4
O9-N8-O10,124.7

### N[C@@](O)(CCO)Cc1ccc(Cl)cc1

bond,length (Å)
N1-C2,1.451
C2-O3,1.430
C2-C4,1.529
C4-C5,1.523
C5-O6,1.412
C2-C7,1.531
C7-C8,1.505
C8:C9,1.394
C9:C10,1.391
C10:C11,1.387
C11-Cl12,1.732
C11:C13,1.389
C13:C14,1.389
C14:C8,1.396
N1-H15,1.013
N1-H16,1.013
O3-H17,0.961
C4-H18,1.091
C4-H19,1.096
C5-H20,1.095
C5-H21,1.089
O6-H22,0.967
C7-H23,1.090
C7-H24,1.089
C9-H25,1.082
C10-H26,1.080
C13-H27,1.080
C14-H28,1.081

angle,value (degrees)
N1-C2-O3,112.6
N1-C2-C4,109.2
N1-C2-C7,109.2
O3-C2-C4,108.8
O3-C2-C7,104.9
C4-C2-C7,112.0
C2-C4-C5,116.3
C4-C5-O6,113.5
C2-C7-C8,113.6
C7-C8-C9,120.3
C7-C8-C14,121.2
C9-C8-C14,118.5
C8-C9-C10,121.3
C9-C10-C11,119.0

### N[C@@](O)(CCc1ccccc1)B(O)O

bond,length (Å)
N1-C2,1.445
C2-O3,1.449
C2-C4,1.531
C4-C5,1.530
C5-C6,1.506
C6:C7,1.396
C7:C8,1.390
C8:C9,1.391
C9:C10,1.390
C10:C11,1.391
C2-B12,1.599
B12-O13,1.354
B12-O14,1.364
C11:C6,1.395
N1-H15,1.014
N1-H16,1.013
O3-H17,0.962
C4-H18,1.094
C4-H19,1.092
C5-H20,1.090
C5-H21,1.092
C7-H22,1.083
C8-H23,1.081
C9-H24,1.081
C10-H25,1.081
C11-H26,1.083
O13-H27,0.962
O14-H28,0.959

angle,value (degrees)
N1-C2-O3,108.7
N1-C2-C4,109.5
N1-C2-B12,109.5
O3-C2-C4,107.2
O3-C2-B12,107.1
C4-C2-B12,114.7
C2-C4-C5,116.1
C4-C5-C6,114.1
C5-C6-C7,120.9
C5-C6-C11,120.6
C7-C6-C11,118.5
C6-C7-C8,120.8
C7-C8-C9,120.2
C8-C9-C10,119.5

### N[C@@](O)(CCc1ccccc1)[C@@H]1CO1

bond,length (Å)
N1-C2,1.448
C2-O3,1.420
C2-C4,1.526
C4-C5,1.529
C5-C6,1.508
C6:C7,1.397
C7:C8,1.389
C8:C9,1.392
C9:C10,1.390
C10:C11,1.392
C2-C12,1.519
C12-C13,1.454
C13-O14,1.441
C11:C6,1.394
O14-C12,1.439
N1-H15,1.013
N1-H16,1.013
O3-H17,0.966
C4-H18,1.090
C4-H19,1.093
C5-H20,1.089
C5-H21,1.092
C7-H22,1.083
C8-H23,1.081
C9-H24,1.081
C10-H25,1.081
C11-H26,1.083
C12-H27,1.081
C13-H28,1.081
C13-H29,1.082

angle,value (degrees)
N1-C2-O3,113.3
N1-C2-C4,109.6
N1-C2-C12,106.9
O3-C2-C4,104.7
O3-C2-C12,108.8
C4-C2-C12,113.7
C2-C4-C5,116.4
C4-C5-C6,114.4
C5-C6-C7,120.7
C5-C6-C11,121.0
C7-C6-C11,118.3
C6-C7-C8,120.9
C7-C8-C9,120.1
C8-C9-C10,119.5

### N[C@@](O)(CCl)CC(F)(F)F

bond,length (Å)
N1-C2,1.436
C2-O3,1.416
C2-C4,1.529
C4-Cl5,1.784
C2-C6,1.533
C6-C7,1.508
C7-F8,1.342
C7-F9,1.341
C7-F10,1.334
N1-H11,1.011
N1-H12,1.012
O3-H13,0.963
C4-H14,1.085
C4-H15,1.086
C6-H16,1.088
C6-H17,1.089

angle,value (degrees)
N1-C2-O3,109.4
N1-C2-C4,105.4
N1-C2-C6,110.1
O3-C2-C4,110.2
O3-C2-C6,112.0
C4-C2-C6,109.4
C2-C4-Cl5,111.8
C2-C6-C7,116.0
C6-C7-F8,112.9
C6-C7-F9,109.8
C6-C7-F10,112.9
F8-C7-F9,106.7
F8-C7-F10,107.3
F9-C7-F10,106.9